Conformers, calculated (gas phase, atoms numbered as in the SMILES, hydrogens last, machine-learned potential, ±0.004 eV)

**CC(=O)/C=C\[C@@H](O)[N+](=O)[O-]**

{"conformer": "1", "shape": "C1-C2-C4-C5 180°; C4-C5-C6-O7 -27°; C5-C6-O7-H17 44°; C5-C6-N8-O9 71°; hydrogen bond O7-H···O3 1.69 Å", "delta_e_ev": 0.000}
{"conformer": "2", "shape": "C1-C2-C4-C5 -173°; C4-C5-C6-O7 153°; C5-C6-O7-H17 168°; C5-C6-N8-O9 28°", "delta_e_ev": 0.052}
{"conformer": "3", "shape": "C1-C2-C4-C5 170°; C4-C5-C6-O7 135°; C5-C6-O7-H17 79°; C5-C6-N8-O9 82°", "delta_e_ev": 0.090}
{"conformer": "4", "shape": "C1-C2-C4-C5 180°; C4-C5-C6-O7 133°; C5-C6-O7-H17 81°; C5-C6-N8-O9 81°; hydrogen bond O7-H···O10 2.08 Å", "delta_e_ev": 0.090}
{"conformer": "5", "shape": "C1-C2-C4-C5 162°; C4-C5-C6-O7 77°; C5-C6-O7-H17 -77°; C5-C6-N8-O9 128°; hydrogen bond O7-H···O3 2.01 Å", "delta_e_ev": 0.141}

**CC(=O)/C=C/[C@@H](O)[Si](C)(C)C**

{"conformer": "1", "shape": "C1-C2-C4-C5 -178°; C4-C5-C6-O7 -12°; C5-C6-O7-H18 -57°; C5-C6-Si8-C9 57°", "delta_e_ev": 0.000}
{"conformer": "2", "shape": "C1-C2-C4-C5 2°; C4-C5-C6-O7 -12°; C5-C6-O7-H18 -55°; C5-C6-Si8-C9 58°", "delta_e_ev": 0.003}
{"conformer": "3", "shape": "C1-C2-C4-C5 1°; C4-C5-C6-O7 142°; C5-C6-O7-H18 -61°; C5-C6-Si8-C9 -176°", "delta_e_ev": 0.042}
{"conformer": "4", "shape": "C1-C2-C4-C5 -175°; C4-C5-C6-O7 -9°; C5-C6-O7-H18 179°; C5-C6-Si8-C9 67°", "delta_e_ev": 0.050}
{"conformer": "5", "shape": "C1-C2-C4-C5 -175°; C4-C5-C6-O7 -9°; C5-C6-O7-H18 69°; C5-C6-Si8-C9 47°", "delta_e_ev": 0.062}

**CC(=O)/C=C\[C@@H](O)[Si](C)(C)C**

{"conformer": "1", "shape": "C1-C2-C4-C5 175°; C4-C5-C6-O7 -29°; C5-C6-O7-H18 47°; C5-C6-Si8-C9 170°; hydrogen bond O7-H···O3 1.74 Å", "delta_e_ev": 0.000}
{"conformer": "2", "shape": "C1-C2-C4-C5 -169°; C4-C5-C6-O7 152°; C5-C6-O7-H18 -71°; C5-C6-Si8-C9 177°", "delta_e_ev": 0.037}
{"conformer": "3", "shape": "C1-C2-C4-C5 -168°; C4-C5-C6-O7 152°; C5-C6-O7-H18 179°; C5-C6-Si8-C9 -174°", "delta_e_ev": 0.070}
{"conformer": "4", "shape": "C1-C2-C4-C5 -171°; C4-C5-C6-O7 151°; C5-C6-O7-H18 78°; C5-C6-Si8-C9 43°", "delta_e_ev": 0.097}
{"conformer": "5", "shape": "C1-C2-C4-C5 161°; C4-C5-C6-O7 67°; C5-C6-O7-H18 -69°; C5-C6-Si8-C9 176°; hydrogen bond O7-H···O3 1.92 Å", "delta_e_ev": 0.119}